Heats of reaction, calculated (isolated molecules, 298.15 K, from a machine-learned potential, ±0.6 kcal/mol):

reaction: ΔH (kcal/mol)
- C#Cc1cc(SC)[nH]n1 + chlorine, ClCl ⇌ C#Cc1n[nH]c(SC)c1Cl + hydrogen chloride, Cl: -27.0
- C#Cc1cc(SC)[nH]n1 + hydrogen peroxide, OO ⇌ C#Cc1cc(S(C)=O)[nH]n1 + water, O: -49.9
- C#Cc1cc(SC)[nH]n1 + nitric acid, O[N+](=O)[O-] ⇌ C#Cc1n[nH]c(SC)c1[N+](=O)[O-] + water, O: -25.4
- C#Cc1cc(SC)[nH]n1 + methane, C ⇌ acetylene, C#C + CSc1cc(C)n[nH]1: 5.5
- C#Cc1cc(SC)[nH]n1 + chlorine, ClCl ⇌ C#Cc1cc(SCCl)[nH]n1 + hydrogen chloride, Cl: -28.0
- C#Cc1cc(SC)[nH]n1 + hydrogen, [H][H] ⇌ C=Cc1cc(SC)[nH]n1: -44.3
- C#Cc1cc([N+](=O)[O-])[nH]n1 + nitric acid, O[N+](=O)[O-] ⇌ C#Cc1n[nH]c([N+](=O)[O-])c1[N+](=O)[O-] + water, O: -15.3
- C#Cc1cc([N+](=O)[O-])[nH]n1 + chlorine, ClCl ⇌ C#Cc1n[nH]c([N+](=O)[O-])c1Cl + hydrogen chloride, Cl: -22.6
- C#Cc1cc([N+](=O)[O-])[nH]n1 + 3 hydrogen, [H][H] ⇌ C#Cc1cc(N)[nH]n1 + 2 water, O: -112.5
- C#Cc1cc([N+](=O)[O-])[nH]n1 + hydrogen, [H][H] ⇌ C=Cc1cc([N+](=O)[O-])[nH]n1: -44.3
- C#Cc1cc([N+](=O)[O-])n[nH]1 + hydrogen, [H][H] ⇌ C=Cc1cc([N+](=O)[O-])n[nH]1: -43.0
- C#Cc1cc([N+](=O)[O-])n[nH]1 + 3 hydrogen, [H][H] ⇌ C#Cc1cc(N)n[nH]1 + 2 water, O: -114.8
- C#Cc1cc([N+](=O)[O-])n[nH]1 + nitric acid, O[N+](=O)[O-] ⇌ C#Cc1[nH]nc([N+](=O)[O-])c1[N+](=O)[O-] + water, O: -16.3
- C#Cc1cc([N+](=O)[O-])n[nH]1 + methane, C ⇌ acetylene, C#C + Cc1cc([N+](=O)[O-])n[nH]1: 5.0
- C#Cc1cc([N+](=O)[O-])n[nH]1 + chlorine, ClCl ⇌ C#Cc1[nH]nc([N+](=O)[O-])c1Cl + hydrogen chloride, Cl: -21.7
- C=Cc1cc(Br)n[nH]1 + hydrogen, [H][H] ⇌ CCc1cc(Br)n[nH]1: -28.4
- C=Cc1cc(Br)n[nH]1 + water, O ⇌ CC(O)c1cc(Br)n[nH]1: -9.9
- C=Cc1cc(Br)n[nH]1 + nitric acid, O[N+](=O)[O-] ⇌ C=Cc1[nH]nc(Br)c1[N+](=O)[O-] + water, O: -24.0
- C=Cc1cc(Br)n[nH]1 + chlorine, ClCl ⇌ C=Cc1[nH]nc(Br)c1Cl + hydrogen chloride, Cl: -25.8
- C=Cc1cc(Br)n[nH]1 + water, O ⇌ OCCc1cc(Br)n[nH]1: -9.1
- C=Cc1cc(Br)n[nH]1 + bromine, BrBr ⇌ BrCC(Br)c1cc(Br)n[nH]1: -24.4
- C=Cc1cc(Br)n[nH]1 + 1,3-butadiene, C=CC=C ⇌ Brc1cc(C2CC=CCC2)[nH]n1: -38.7
- C=Cc1cc(Br)n[nH]1 + hydrogen bromide, Br ⇌ CC(Br)c1cc(Br)n[nH]1: -15.4